## Computed electron affinities of radicals (gas phase, 298.15 K, ±0.6 kcal/mol)

radical: anion | electron affinity (kcal/mol)
- [CH2]C(=O)c1ccc2ccccc2c1: [CH2-]C(=O)c1ccc2ccccc2c1 | 50.1
- [CH2]C(=O)c1cccc2ccc(C#N)cc12: [CH2-]C(=O)c1cccc2ccc(C#N)cc12 | 58.2
- [CH2]C(=O)c1cccc2ccc(C(=O)O)cc12: [CH2-]C(=O)c1cccc2ccc(C(=O)O)cc12 | 57.2
- CC(=O)c1cccc2ccc(C([O])=O)cc12: CC(=O)c1cccc2ccc(C(=O)[O-])cc12 | 88.3
- [CH2]C(=O)c1cccc2ccc(C(C)C)cc12: [CH2-]C(=O)c1cccc2ccc(C(C)C)cc12 | 50.3
- [CH2]C(=O)c1cccc2ccc(C(F)(F)F)cc12: [CH2-]C(=O)c1cccc2ccc(C(F)(F)F)cc12 | 56.0
- [CH2]C(=O)c1cccc2ccc(C)cc12: [CH2-]C(=O)c1cccc2ccc(C)cc12 | 49.9